Bond dissociation enthalpies, computed (gas phase, 298.15 K, machine-learned potential, ±0.6 kcal/mol)

Nc1nnc(N)o1

bond,radicals formed,bond dissociation enthalpy (kcal/mol)
N-H,[NH]c1nnc(N)o1 + [H] (hydrogen atom),85.0
C-N,[NH2] (amino radical) + Nc1nn[c]o1,115.5

OC1CCCSCCC1

bond,radicals formed,bond dissociation enthalpy (kcal/mol)
C-H,OC1CC[CH]SCCC1 + [H] (hydrogen atom),89.8
C-O,[OH] (hydroxyl radical) + [CH]1CCCSCCC1,91.1
C-H,O[C]1CCCSCCC1 + [H] (hydrogen atom),91.6
C-H,OC1C[CH]CSCCC1 + [H] (hydrogen atom),95.7
C-H,OC1[CH]CCSCCC1 + [H] (hydrogen atom),97.5
O-H,[O]C1CCCSCCC1 + [H] (hydrogen atom),104.4

CS(=O)(=O)C=C=Cc1ccc(Cl)cc1

bond,radicals formed,bond dissociation enthalpy (kcal/mol)
C-S,C[S](=O)=O + [CH]=C=Cc1ccc(Cl)cc1,52.1
C-S,[CH3] (methyl radical) + O=[S](=O)C=C=Cc1ccc(Cl)cc1,71.0
C-H,CS(=O)(=O)C=C=[C]c1ccc(Cl)cc1 + [H] (hydrogen atom),86.2
C-H,CS(=O)(=O)[C]=C=Cc1ccc(Cl)cc1 + [H] (hydrogen atom),88.5
C-Cl,CS(=O)(=O)C=C=Cc1cc[c]cc1 + [Cl] (chlorine atom),97.0
C-C,[CH]=C=CS(C)(=O)=O + Clc1cc[c]cc1,97.5
C-H,[CH2]S(=O)(=O)C=C=Cc1ccc(Cl)cc1 + [H] (hydrogen atom),104.1
C-H,CS(=O)(=O)C=C=Cc1[c]cc(Cl)cc1 + [H] (hydrogen atom),113.6
C-H,CS(=O)(=O)C=C=Cc1c[c]c(Cl)cc1 + [H] (hydrogen atom),114.7

NCC1CCN(C(F)(F)F)C(=O)C1

bond,radicals formed,bond dissociation enthalpy (kcal/mol)
C-C,[CH2]N + O=C1C[CH]CCN1C(F)(F)F,82.6
C-N,[NH2] (amino radical) + [CH2]C1CCN(C(F)(F)F)C(=O)C1,86.5
C-H,N[CH]C1CCN(C(F)(F)F)C(=O)C1 + [H] (hydrogen atom),92.3
C-H,NCC1[CH]C(=O)N(C(F)(F)F)CC1 + [H] (hydrogen atom),93.9
C-H,NCC1C[CH]N(C(F)(F)F)C(=O)C1 + [H] (hydrogen atom),93.9
C-H,NC[C]1CCN(C(F)(F)F)C(=O)C1 + [H] (hydrogen atom),98.0
C-N,NCC1CC[N]C(=O)C1 + F[C](F)F,99.1
N-H,[NH]CC1CCN(C(F)(F)F)C(=O)C1 + [H] (hydrogen atom),99.6
C-H,NCC1[CH]CN(C(F)(F)F)C(=O)C1 + [H] (hydrogen atom),100.1
C-F,NCC1CCN([C](F)F)C(=O)C1 + [F] (fluorine atom),124.3

NC(Cc1ccccc1)C(=O)NC[N+](=O)[O-]

bond,radicals formed,bond dissociation enthalpy (kcal/mol)
C-N,[CH2]NC(=O)C(N)Cc1ccccc1 + O=[N+][O-],55.1
C-C,N[CH]C(=O)NC[N+](=O)[O-] + [CH2]c1ccccc1 (benzyl radical),62.3
C-N,[NH2] (amino radical) + O=C([CH]Cc1ccccc1)NC[N+](=O)[O-],83.9
C-H,N[C](Cc1ccccc1)C(=O)NC[N+](=O)[O-] + [H] (hydrogen atom),84.7
C-C,N[CH]Cc1ccccc1 + O=[C]NC[N+](=O)[O-],87.0
C-H,NC(Cc1ccccc1)C(=O)N[CH][N+](=O)[O-] + [H] (hydrogen atom),88.3
C-H,NC([CH]c1ccccc1)C(=O)NC[N+](=O)[O-] + [H] (hydrogen atom),92.0
C-N,NC([C]=O)Cc1ccccc1 + [NH]C[N+](=O)[O-],98.7
C-N,[NH]C(=O)C(N)Cc1ccccc1 + [CH2][N+](=O)[O-],100.7
N-H,[NH]C(Cc1ccccc1)C(=O)NC[N+](=O)[O-] + [H] (hydrogen atom),101.0
C-C,[CH2]C(N)C(=O)NC[N+](=O)[O-] + [c]1ccccc1 (phenyl radical),104.9
C-H,NC(Cc1[c]cccc1)C(=O)NC[N+](=O)[O-] + [H] (hydrogen atom),112.0
C-H,NC(Cc1c[c]ccc1)C(=O)NC[N+](=O)[O-] + [H] (hydrogen atom),112.6
C-H,NC(Cc1cc[c]cc1)C(=O)NC[N+](=O)[O-] + [H] (hydrogen atom),112.9
N-H,NC(Cc1ccccc1)C(=O)[N]C[N+](=O)[O-] + [H] (hydrogen atom),114.3

COc1ccccn1 (2-methoxypyridine)

bond,radicals formed,bond dissociation enthalpy (kcal/mol)
C-O,[CH3] (methyl radical) + [O]c1ccccn1,73.7
C-H,[CH2]Oc1ccccn1 + [H] (hydrogen atom),98.4
C-O,C[O] (methoxy radical) + [c]1ccccn1,104.5
C-H,COc1ccc[c]n1 + [H] (hydrogen atom),108.0
C-H,COc1c[c]ccn1 + [H] (hydrogen atom),112.3
C-H,COc1[c]cccn1 + [H] (hydrogen atom),114.6
C-H,COc1cc[c]cn1 + [H] (hydrogen atom),114.6

COCNC(=O)c1cccc(C(C)=O)c1

bond,radicals formed,bond dissociation enthalpy (kcal/mol)
C-O,C[O] (methoxy radical) + [CH2]NC(=O)c1cccc(C(C)=O)c1,82.0
C-O,[CH3] (methyl radical) + CC(=O)c1cccc(C(=O)NC[O])c1,84.5
C-C,COCNC(=O)c1cccc([C]=O)c1 + [CH3] (methyl radical),85.6
C-H,CO[CH]NC(=O)c1cccc(C(C)=O)c1 + [H] (hydrogen atom),94.1
C-N,[CH2]OC + CC(=O)c1cccc(C([NH])=O)c1,95.0
C-H,[CH2]C(=O)c1cccc(C(=O)NCOC)c1 + [H] (hydrogen atom),96.6
C-H,[CH2]OCNC(=O)c1cccc(C(C)=O)c1 + [H] (hydrogen atom),96.9
C-N,COC[NH] + CC(=O)c1cccc([C]=O)c1,97.2
C-C,COCNC(=O)c1c[c]ccc1 + C[C]=O (acetyl radical),98.2
C-C,COCN[C]=O + CC(=O)c1c[c]ccc1,101.2
N-H,COC[N]C(=O)c1cccc(C(C)=O)c1 + [H] (hydrogen atom),107.5
C-H,COCNC(=O)c1[c]ccc(C(C)=O)c1 + [H] (hydrogen atom),110.9
C-H,COCNC(=O)c1cc[c]c(C(C)=O)c1 + [H] (hydrogen atom),112.1
C-H,COCNC(=O)c1[c]c(C(C)=O)ccc1 + [H] (hydrogen atom),112.5
C-H,COCNC(=O)c1c[c]cc(C(C)=O)c1 + [H] (hydrogen atom),113.1

CSc1ncc(-c2ccccc2)cn1

bond,radicals formed,bond dissociation enthalpy (kcal/mol)
C-S,[CH3] (methyl radical) + [S]c1ncc(-c2ccccc2)cn1,77.2
C-S,C[S] + [c]1ncc(-c2ccccc2)cn1,86.9
C-H,[CH2]Sc1ncc(-c2ccccc2)cn1 + [H] (hydrogen atom),94.8
C-H,CSc1n[c]c(-c2ccccc2)cn1 + [H] (hydrogen atom),106.0
C-H,CSc1ncc(-c2[c]cccc2)cn1 + [H] (hydrogen atom),112.7
C-H,CSc1ncc(-c2c[c]ccc2)cn1 + [H] (hydrogen atom),112.8
C-H,CSc1ncc(-c2cc[c]cc2)cn1 + [H] (hydrogen atom),113.1
C-C,CSc1nc[c]cn1 + [c]1ccccc1 (phenyl radical),120.4